Calculated forces (±0.009 eV/Å), one bond to hydrogen stretched or pressed. Atoms in the order of the SMILES, hydrogens last

| molecule | bond | relaxed length (Å) | length (Å) | force on H, away from its neighbour (eV/Å) | energy above the relaxed shape (eV) |
| --- | --- | --- | --- | --- | --- |
| C=C(O)/C=C/N(C)C | C4–H12 | 1.08 | 1.41 | -4.85 | 1.06 |
| C=CCCCC(C)=O | C1–H9 | 1.09 | 1.30 | -4.15 | 0.55 |